**Isomers of C9H9NO4, computed (isolated molecules, 298.15 K, from a machine-learned potential, ±3 kJ/mol)**

isomer: ΔH relative to the lowest isomer listed (kJ/mol)
O=[N+]([O-])c1ccc(/C=C/COO)cc1: 670
O=C(CO)Cc1ccc([N+](=O)[O-])cc1: 374
CC(=O)[C@H](O)c1ccc([N+](=O)[O-])cc1: 359
NC(=O)CC(=O)C(=O)Cc1ccco1: 146
O=C(O)CNC(=O)c1cccc(O)c1: 0